Electron affinities of radicals, calculated (isolated molecules, 298.15 K, from a machine-learned potential, ±0.02 eV)

radical	anion	electron affinity (eV)
[NH]c1cccnc1-c1ccccc1	[NH-]c1cccnc1-c1ccccc1	2.103